**Computed bond strengths (gas phase, 298.15 K, from a machine-learned potential, ±1.9 kJ/mol)**

C=NOC(=O)CBr:

{"bond": "N-O", "radicals_formed": "C=[N] + [O]C(=O)CBr", "bond_dissociation_enthalpy_kj_per_mol": 208}
{"bond": "C-Br", "radicals_formed": "[CH2]C(=O)ON=C + [Br]", "bond_dissociation_enthalpy_kj_per_mol": 262}
{"bond": "C-O", "radicals_formed": "C=N[O] + O=[C]CBr", "bond_dissociation_enthalpy_kj_per_mol": 290}
{"bond": "C-C", "radicals_formed": "C=NO[C]=O + [CH2]Br", "bond_dissociation_enthalpy_kj_per_mol": 362}
{"bond": "C-H", "radicals_formed": "C=NOC(=O)[CH]Br + [H]", "bond_dissociation_enthalpy_kj_per_mol": 390}
{"bond": "C-H", "radicals_formed": "[CH]=NOC(=O)CBr + [H]", "bond_dissociation_enthalpy_kj_per_mol": 440}

CCCC=CS(C)=O:

{"bond": "C-S", "radicals_formed": "CCCC=C[S]=O + [CH3]", "bond_dissociation_enthalpy_kj_per_mol": 213}
{"bond": "C-S", "radicals_formed": "[CH]=CCCC + C[S]=O", "bond_dissociation_enthalpy_kj_per_mol": 273}
{"bond": "C-C", "radicals_formed": "[CH2]C + [CH2]C=CS(C)=O", "bond_dissociation_enthalpy_kj_per_mol": 311}
{"bond": "C-H", "radicals_formed": "CC[CH]C=CS(C)=O + [H]", "bond_dissociation_enthalpy_kj_per_mol": 356}
{"bond": "C-C", "radicals_formed": "[CH3] + [CH2]CC=CS(C)=O", "bond_dissociation_enthalpy_kj_per_mol": 377}
{"bond": "C-H", "radicals_formed": "C[CH]CC=CS(C)=O + [H]", "bond_dissociation_enthalpy_kj_per_mol": 415}
{"bond": "C-C", "radicals_formed": "[CH2]CC + [CH]=CS(C)=O", "bond_dissociation_enthalpy_kj_per_mol": 423}
{"bond": "C-H", "radicals_formed": "[CH2]CCC=CS(C)=O + [H]", "bond_dissociation_enthalpy_kj_per_mol": 425}
{"bond": "C-H", "radicals_formed": "[CH2]S(=O)C=CCCC + [H]", "bond_dissociation_enthalpy_kj_per_mol": 427}
{"bond": "C-H", "radicals_formed": "CCC[C]=CS(C)=O + [H]", "bond_dissociation_enthalpy_kj_per_mol": 451}
{"bond": "C-H", "radicals_formed": "CCCC=[C]S(C)=O + [H]", "bond_dissociation_enthalpy_kj_per_mol": 454}

CN(C)C1COC(S)C1:

{"bond": "C-S", "radicals_formed": "CN(C)C1C[CH]OC1 + [SH]", "bond_dissociation_enthalpy_kj_per_mol": 298}
{"bond": "C-N", "radicals_formed": "C[N]C + SC1C[CH]CO1", "bond_dissociation_enthalpy_kj_per_mol": 324}
{"bond": "C-N", "radicals_formed": "[CH3] + C[N]C1COC(S)C1", "bond_dissociation_enthalpy_kj_per_mol": 328}
{"bond": "S-H", "radicals_formed": "CN(C)C1COC([S])C1 + [H]", "bond_dissociation_enthalpy_kj_per_mol": 367}
{"bond": "C-H", "radicals_formed": "CN(C)[C]1COC(S)C1 + [H]", "bond_dissociation_enthalpy_kj_per_mol": 382}
{"bond": "C-H", "radicals_formed": "CN(C)C1CO[C](S)C1 + [H]", "bond_dissociation_enthalpy_kj_per_mol": 384}
{"bond": "C-H", "radicals_formed": "[CH2]N(C)C1COC(S)C1 + [H]", "bond_dissociation_enthalpy_kj_per_mol": 385}
{"bond": "C-H", "radicals_formed": "CN(C)C1[CH]OC(S)C1 + [H]", "bond_dissociation_enthalpy_kj_per_mol": 392}
{"bond": "C-H", "radicals_formed": "CN(C)C1[CH]C(S)OC1 + [H]", "bond_dissociation_enthalpy_kj_per_mol": 410}

N#CCCC(N)=S:

{"bond": "C-C", "radicals_formed": "[CH2]C#N + [CH2]C(N)=S", "bond_dissociation_enthalpy_kj_per_mol": 308}
{"bond": "C-C", "radicals_formed": "[CH2]CC#N + N[C]=S", "bond_dissociation_enthalpy_kj_per_mol": 359}
{"bond": "C-H", "radicals_formed": "N#CC[CH]C(N)=S + [H]", "bond_dissociation_enthalpy_kj_per_mol": 382}
{"bond": "C-H", "radicals_formed": "N#C[CH]CC(N)=S + [H]", "bond_dissociation_enthalpy_kj_per_mol": 392}
{"bond": "N-H", "radicals_formed": "N#CCCC([NH])=S + [H]", "bond_dissociation_enthalpy_kj_per_mol": 402}
{"bond": "C-N", "radicals_formed": "N#CCC[C]=S + [NH2]", "bond_dissociation_enthalpy_kj_per_mol": 417}
{"bond": "C-C", "radicals_formed": "[C]#N + [CH2]CC(N)=S", "bond_dissociation_enthalpy_kj_per_mol": 506}

CS(=O)(=O)NCCl:

{"bond": "N-S", "radicals_formed": "C[S](=O)=O + [NH]CCl", "bond_dissociation_enthalpy_kj_per_mol": 315}
{"bond": "C-S", "radicals_formed": "[CH3] + O=[S](=O)NCCl", "bond_dissociation_enthalpy_kj_per_mol": 317}
{"bond": "C-Cl", "radicals_formed": "[CH2]NS(C)(=O)=O + [Cl]", "bond_dissociation_enthalpy_kj_per_mol": 339}
{"bond": "C-N", "radicals_formed": "CS([NH])(=O)=O + [CH2]Cl", "bond_dissociation_enthalpy_kj_per_mol": 368}
{"bond": "C-H", "radicals_formed": "CS(=O)(=O)N[CH]Cl + [H]", "bond_dissociation_enthalpy_kj_per_mol": 405}
{"bond": "C-H", "radicals_formed": "[CH2]S(=O)(=O)NCCl + [H]", "bond_dissociation_enthalpy_kj_per_mol": 435}
{"bond": "N-H", "radicals_formed": "CS(=O)(=O)[N]CCl + [H]", "bond_dissociation_enthalpy_kj_per_mol": 437}

NC(=O)CC(O)CCO:

{"bond": "C-C", "radicals_formed": "[CH2]C(N)=O + O[CH]CCO", "bond_dissociation_enthalpy_kj_per_mol": 360}
{"bond": "C-C", "radicals_formed": "NC(=O)C[CH]O + [CH2]CO", "bond_dissociation_enthalpy_kj_per_mol": 371}
{"bond": "C-C", "radicals_formed": "[CH2]C(O)CC(N)=O + [CH2]O", "bond_dissociation_enthalpy_kj_per_mol": 377}
{"bond": "C-C", "radicals_formed": "N[C]=O + [CH2]C(O)CCO", "bond_dissociation_enthalpy_kj_per_mol": 385}
{"bond": "C-H", "radicals_formed": "NC(=O)CC(O)C[CH]O + [H]", "bond_dissociation_enthalpy_kj_per_mol": 389}
{"bond": "C-H", "radicals_formed": "NC(=O)C[C](O)CCO + [H]", "bond_dissociation_enthalpy_kj_per_mol": 394}
{"bond": "C-O", "radicals_formed": "[CH2]CC(O)CC(N)=O + [OH]", "bond_dissociation_enthalpy_kj_per_mol": 403}
{"bond": "C-H", "radicals_formed": "NC(=O)[CH]C(O)CCO + [H]", "bond_dissociation_enthalpy_kj_per_mol": 405}
{"bond": "C-O", "radicals_formed": "NC(=O)C[CH]CCO + [OH]", "bond_dissociation_enthalpy_kj_per_mol": 409}
{"bond": "C-N", "radicals_formed": "[NH2] + O=[C]CC(O)CCO", "bond_dissociation_enthalpy_kj_per_mol": 423}
{"bond": "C-H", "radicals_formed": "NC(=O)CC(O)[CH]CO + [H]", "bond_dissociation_enthalpy_kj_per_mol": 424}
{"bond": "O-H", "radicals_formed": "NC(=O)CC(O)CC[O] + [H]", "bond_dissociation_enthalpy_kj_per_mol": 450}
{"bond": "O-H", "radicals_formed": "NC(=O)CC([O])CCO + [H]", "bond_dissociation_enthalpy_kj_per_mol": 459}
{"bond": "N-H", "radicals_formed": "[NH]C(=O)CC(O)CCO + [H]", "bond_dissociation_enthalpy_kj_per_mol": 477}

NC1CNCNC1:

{"bond": "C-N", "radicals_formed": "[NH2] + [CH]1CNCNC1", "bond_dissociation_enthalpy_kj_per_mol": 370}
{"bond": "C-H", "radicals_formed": "NC1CN[CH]NC1 + [H]", "bond_dissociation_enthalpy_kj_per_mol": 382}
{"bond": "C-H", "radicals_formed": "NC1[CH]NCNC1 + [H]", "bond_dissociation_enthalpy_kj_per_mol": 389}
{"bond": "C-H", "radicals_formed": "N[C]1CNCNC1 + [H]", "bond_dissociation_enthalpy_kj_per_mol": 391}
{"bond": "N-H", "radicals_formed": "NC1C[N]CNC1 + [H]", "bond_dissociation_enthalpy_kj_per_mol": 402}
{"bond": "N-H", "radicals_formed": "[NH]C1CNCNC1 + [H]", "bond_dissociation_enthalpy_kj_per_mol": 421}

CN(C)CC=NCBr:

{"bond": "C-Br", "radicals_formed": "[CH2]N=CCN(C)C + [Br]", "bond_dissociation_enthalpy_kj_per_mol": 243}
{"bond": "C-N", "radicals_formed": "C[N]C + [CH2]C=NCBr", "bond_dissociation_enthalpy_kj_per_mol": 284}
{"bond": "C-N", "radicals_formed": "CN(C)CC=[N] + [CH2]Br", "bond_dissociation_enthalpy_kj_per_mol": 308}
{"bond": "C-H", "radicals_formed": "CN(C)[CH]C=NCBr + [H]", "bond_dissociation_enthalpy_kj_per_mol": 320}
{"bond": "C-N", "radicals_formed": "[CH3] + C[N]CC=NCBr", "bond_dissociation_enthalpy_kj_per_mol": 331}
{"bond": "C-C", "radicals_formed": "[CH2]N(C)C + [CH]=NCBr", "bond_dissociation_enthalpy_kj_per_mol": 350}
{"bond": "C-H", "radicals_formed": "CN(C)CC=N[CH]Br + [H]", "bond_dissociation_enthalpy_kj_per_mol": 364}
{"bond": "C-H", "radicals_formed": "[CH2]N(C)CC=NCBr + [H]", "bond_dissociation_enthalpy_kj_per_mol": 391}
{"bond": "C-H", "radicals_formed": "CN(C)C[C]=NCBr + [H]", "bond_dissociation_enthalpy_kj_per_mol": 402}